**Isomers (computed, isolated molecules, 298.15 K, ±0.011 eV)**

C9H10N8O2S2

isomer                                        enthalpy above the lowest of these (eV)
NC[C@@H]1C[C@@H](Oc2nnns2)c2nnnc(C(N)=O)c2S1  0.000
NC[C@@H]1C[C@H](Oc2nnns2)c2nnnc(C(N)=O)c2S1   0.058

C6H10ClN3O3S

isomer                                               enthalpy above the lowest of these (eV)
O=[N+]([O-])[C@@H]1N[C@@H](Cl)[C@H]2NCC[C@@]2(O)S1   0.000
O=[N+]([O-])[C@@H]1N[C@H](Cl)[C@@H]2NCC[C@@]2(O)S1   0.068
O=[N+]([O-])[C@@H]1N[C@@H](Cl)[C@@H]2NCC[C@@]2(O)S1  0.121
O=[N+]([O-])[C@@H]1N[C@@H](Cl)[C@H]2NCC[C@]2(O)S1    0.173

C16H24ClF3NOPS

isomer                                                    enthalpy above the lowest of these (eV)
CC[C@@H]1C[C@H](C(F)(F)F)C[C@@](C)(CSc2coc(P(C)C)c2Cl)N1  0.000
CC[C@@H]1C[C@H](C(F)(F)F)C[C@](C)(CSc2coc(P(C)C)c2Cl)N1   0.058
CC[C@@H]1C[C@@H](C(F)(F)F)C[C@](C)(CSc2coc(P(C)C)c2Cl)N1  0.255

C12H11FO

isomer                           enthalpy above the lowest of these (eV)
C=C(/C=C/c1ccc(F)cc1)[C@@H]1CO1  0.000
C=C(/C=C\c1ccc(F)cc1)[C@@H]1CO1  0.158

C13H12O2

isomer                         enthalpy above the lowest of these (eV)
CC#C[C@@H](C=O)/C=C/Oc1ccccc1  0.000
CC#C[C@@H](C=O)/C=C\Oc1ccccc1  0.024

C10H15NO

isomer                   enthalpy above the lowest of these (eV)
C=CC/C=C(\NC(C)=O)C1CC1  0.000
C=CC/C=C(/NC(C)=O)C1CC1  0.043